**Computed conformers (isolated molecules, atoms numbered as in the SMILES, hydrogens last, machine-learned potential, ±0.1 kcal/mol)**

**CC(C)c1cncnc1N(C)c1cccnc1**

{"conformer": "1", "shape": "C1-C2-C4-C5 -110°; N8-C9-N10-C11 9°; C9-N10-C12-C13 39°", "energy_above_the_lowest_kcal_per_mol": 0.00}
{"conformer": "2", "shape": "C1-C2-C4-C5 62°; N8-C9-N10-C11 -11°; C9-N10-C12-C13 149°", "energy_above_the_lowest_kcal_per_mol": 0.12}
{"conformer": "3", "shape": "C1-C2-C4-C5 13°; N8-C9-N10-C11 9°; C9-N10-C12-C13 -143°", "energy_above_the_lowest_kcal_per_mol": 0.13}
{"conformer": "4", "shape": "C1-C2-C4-C5 -62°; N8-C9-N10-C11 -12°; C9-N10-C12-C13 -33°", "energy_above_the_lowest_kcal_per_mol": 0.15}

**NCC(=O)Nc1cccc(C(=O)O)c1**

{"conformer": "1", "shape": "H15-N1-C2-C3 151°; N1-C2-C3-O4 167°; C2-C3-N5-C6 -179°; C3-N5-C6-C7 -3°; C9-C10-C11-O12 179°; hydrogen bond N5-H···N1 2.09 Å", "energy_above_the_lowest_kcal_per_mol": 0.00}
{"conformer": "2", "shape": "H15-N1-C2-C3 -150°; N1-C2-C3-O4 -167°; C2-C3-N5-C6 178°; C3-N5-C6-C7 2°; C9-C10-C11-O12 0°; hydrogen bond N5-H···N1 2.09 Å", "energy_above_the_lowest_kcal_per_mol": 0.27}
{"conformer": "3", "shape": "H15-N1-C2-C3 -151°; N1-C2-C3-O4 -167°; C2-C3-N5-C6 178°; C3-N5-C6-C7 -177°; C9-C10-C11-O12 -1°; hydrogen bond N5-H···N1 2.10 Å", "energy_above_the_lowest_kcal_per_mol": 0.80}
{"conformer": "4", "shape": "H15-N1-C2-C3 -151°; N1-C2-C3-O4 -167°; C2-C3-N5-C6 179°; C3-N5-C6-C7 -176°; C9-C10-C11-O12 179°; hydrogen bond N5-H···N1 2.09 Å", "energy_above_the_lowest_kcal_per_mol": 1.31}
{"conformer": "5", "shape": "H15-N1-C2-C3 57°; N1-C2-C3-O4 0°; C2-C3-N5-C6 180°; C3-N5-C6-C7 0°; C9-C10-C11-O12 180°", "energy_above_the_lowest_kcal_per_mol": 2.75}

**O=C(CCO)OCO**

{"conformer": "1", "shape": "O1-C2-C3-C4 -138°; C2-C3-C4-O5 -75°; C3-C4-O5-H13 56°; O1-C2-O6-C7 1°; C2-O6-C7-O8 -68°; hydrogen bond O8-H···O1 2.22 Å", "energy_above_the_lowest_kcal_per_mol": 0.00}
{"conformer": "2", "shape": "O1-C2-C3-C4 -36°; C2-C3-C4-O5 -69°; C3-C4-O5-H13 165°; O1-C2-O6-C7 1°; C2-O6-C7-O8 -67°; hydrogen bond O8-H···O1 2.20 Å", "energy_above_the_lowest_kcal_per_mol": 0.12}
{"conformer": "3", "shape": "O1-C2-C3-C4 -29°; C2-C3-C4-O5 -71°; C3-C4-O5-H13 164°; O1-C2-O6-C7 -3°; C2-O6-C7-O8 69°; hydrogen bond O8-H···O1 2.21 Å", "energy_above_the_lowest_kcal_per_mol": 0.38}
{"conformer": "4", "shape": "O1-C2-C3-C4 0°; C2-C3-C4-O5 180°; C3-C4-O5-H13 179°; O1-C2-O6-C7 -1°; C2-O6-C7-O8 68°; hydrogen bond O8-H···O1 2.21 Å", "energy_above_the_lowest_kcal_per_mol": 0.40}
{"conformer": "5", "shape": "O1-C2-C3-C4 -135°; C2-C3-C4-O5 61°; C3-C4-O5-H13 -173°; O1-C2-O6-C7 3°; C2-O6-C7-O8 -69°; hydrogen bond O8-H···O1 2.20 Å", "energy_above_the_lowest_kcal_per_mol": 0.62}

**COC(COC(F)(F)F)(OC)[N+](=O)[O-]**

{"conformer": "1", "shape": "C1-O2-C3-C4 -51°; O2-C3-C4-O5 -49°; C3-C4-O5-C6 -179°; C4-O5-C6-F7 -61°; O2-C3-O10-C11 -42°", "energy_above_the_lowest_kcal_per_mol": 0.00}
{"conformer": "2", "shape": "C1-O2-C3-C4 48°; O2-C3-C4-O5 -72°; C3-C4-O5-C6 -173°; C4-O5-C6-F7 60°; O2-C3-O10-C11 49°", "energy_above_the_lowest_kcal_per_mol": 0.07}
{"conformer": "3", "shape": "C1-O2-C3-C4 -178°; O2-C3-C4-O5 -165°; C3-C4-O5-C6 163°; C4-O5-C6-F7 59°; O2-C3-O10-C11 -169°", "energy_above_the_lowest_kcal_per_mol": 0.07}
{"conformer": "4", "shape": "C1-O2-C3-C4 -169°; O2-C3-C4-O5 86°; C3-C4-O5-C6 -82°; C4-O5-C6-F7 82°; O2-C3-O10-C11 -177°", "energy_above_the_lowest_kcal_per_mol": 1.12}
{"conformer": "5", "shape": "C1-O2-C3-C4 172°; O2-C3-C4-O5 159°; C3-C4-O5-C6 102°; C4-O5-C6-F7 60°; O2-C3-O10-C11 -63°", "energy_above_the_lowest_kcal_per_mol": 1.59}

**C=C/C=C(/C(=C)C)C(=O)c1ccc(OC)cc1**

{"conformer": "1", "shape": "C1-C2-C3-C4 -179°; C3-C4-C5-C6 179°; C3-C4-C8-O9 -89°; C4-C8-C10-C11 179°; C12-C13-O14-C15 180°", "energy_above_the_lowest_kcal_per_mol": 0.00}
{"conformer": "2", "shape": "C1-C2-C3-C4 -179°; C3-C4-C5-C6 179°; C3-C4-C8-O9 -90°; C4-C8-C10-C11 0°; C12-C13-O14-C15 -180°", "energy_above_the_lowest_kcal_per_mol": 0.09}
{"conformer": "3", "shape": "C1-C2-C3-C4 180°; C3-C4-C5-C6 -178°; C3-C4-C8-O9 85°; C4-C8-C10-C11 -178°; C12-C13-O14-C15 1°", "energy_above_the_lowest_kcal_per_mol": 0.10}
{"conformer": "4", "shape": "C1-C2-C3-C4 -180°; C3-C4-C5-C6 -38°; C3-C4-C8-O9 -85°; C4-C8-C10-C11 178°; C12-C13-O14-C15 -180°", "energy_above_the_lowest_kcal_per_mol": 2.15}

**C=C/C=C(\C(=C)C)C(=O)c1ccc(OC)cc1**

{"conformer": "1", "shape": "C1-C2-C3-C4 175°; C3-C4-C5-C6 -52°; C3-C4-C8-O9 146°; C4-C8-C10-C11 -30°; C12-C13-O14-C15 1°", "energy_above_the_lowest_kcal_per_mol": 0.00}
{"conformer": "2", "shape": "C1-C2-C3-C4 -179°; C3-C4-C5-C6 -78°; C3-C4-C8-O9 -145°; C4-C8-C10-C11 -153°; C12-C13-O14-C15 -180°", "energy_above_the_lowest_kcal_per_mol": 0.47}
{"conformer": "3", "shape": "C1-C2-C3-C4 175°; C3-C4-C5-C6 -52°; C3-C4-C8-O9 -35°; C4-C8-C10-C11 -24°; C12-C13-O14-C15 -179°", "energy_above_the_lowest_kcal_per_mol": 0.48}
{"conformer": "4", "shape": "C1-C2-C3-C4 -179°; C3-C4-C5-C6 -76°; C3-C4-C8-O9 -146°; C4-C8-C10-C11 33°; C12-C13-O14-C15 180°", "energy_above_the_lowest_kcal_per_mol": 0.50}
{"conformer": "5", "shape": "C1-C2-C3-C4 -180°; C3-C4-C5-C6 -76°; C3-C4-C8-O9 -141°; C4-C8-C10-C11 -157°; C12-C13-O14-C15 -179°", "energy_above_the_lowest_kcal_per_mol": 0.51}